Calculated conformers (gas phase, atoms numbered as in the SMILES, hydrogens last, machine-learned potential, ±0.4 kJ/mol):

C[C@@H](O)CC[C@@](C)(NC#N)c1nnon1

| conformer | shape | relative energy (kJ/mol) |
| --- | --- | --- |
| 1 | C1-C2-O3-H20 -56°; C1-C2-C4-C5 166°; C2-C4-C5-C6 87°; C4-C5-C6-C7 171°; C5-C6-N8-C9 -176°; hydrogen bond N8-H···O3 1.82 Å | 0.00 |
| 2 | C1-C2-O3-H20 74°; C1-C2-C4-C5 -179°; C2-C4-C5-C6 160°; C4-C5-C6-C7 -175°; C5-C6-N8-C9 -41° | 1.33 |
| 3 | C1-C2-O3-H20 -61°; C1-C2-C4-C5 -51°; C2-C4-C5-C6 -72°; C4-C5-C6-C7 -47°; C5-C6-N8-C9 64°; hydrogen bond N8-H···O3 1.90 Å | 2.14 |
| 4 | C1-C2-O3-H20 -49°; C1-C2-C4-C5 -54°; C2-C4-C5-C6 -66°; C4-C5-C6-C7 -153°; C5-C6-N8-C9 -157°; hydrogen bond N8-H···O3 1.99 Å | 3.02 |
| 5 | C1-C2-O3-H20 -174°; C1-C2-C4-C5 -60°; C2-C4-C5-C6 -173°; C4-C5-C6-C7 179°; C5-C6-N8-C9 -59° | 4.64 |

C[C@@H](O)CC[C@](C)(NC#N)c1nnon1

| conformer | shape | relative energy (kJ/mol) |
| --- | --- | --- |
| 1 | C1-C2-O3-H20 -56°; C1-C2-C4-C5 167°; C2-C4-C5-C6 60°; C4-C5-C6-C7 162°; C5-C6-N8-C9 61°; hydrogen bond N8-H···O3 2.03 Å | 0.00 |
| 2 | C1-C2-O3-H20 -59°; C1-C2-C4-C5 -48°; C2-C4-C5-C6 -77°; C4-C5-C6-C7 -171°; C5-C6-N8-C9 170°; hydrogen bond N8-H···O3 1.83 Å | 7.41 |
| 3 | C1-C2-O3-H20 -56°; C1-C2-C4-C5 178°; C2-C4-C5-C6 170°; C4-C5-C6-C7 57°; C5-C6-N8-C9 177° | 8.04 |
| 4 | C1-C2-O3-H20 -55°; C1-C2-C4-C5 -59°; C2-C4-C5-C6 -165°; C4-C5-C6-C7 -57°; C5-C6-N8-C9 66° | 10.48 |
| 5 | C1-C2-O3-H20 -170°; C1-C2-C4-C5 -59°; C2-C4-C5-C6 -170°; C4-C5-C6-C7 -61°; C5-C6-N8-C9 178° | 10.74 |